Calculated electron affinities of radicals (isolated molecules, 298.15 K, machine-learned potential, ±2 kJ/mol)

radical	anion	electron affinity (kJ/mol)
CCCCCP([O])(=O)O	CCCCCP(=O)([O-])O	404.1
CCCCP([O])(=O)O	CCCCP(=O)([O-])O	400.7